Proton affinities (computed, gas phase, 298.15 K, ±2 kJ/mol):

CC(=O)N1CCC(Br)C1:

ion formed: atom; proton affinity (kJ/mol)
- CC(=[OH+])N1CCC(Br)C1: O; 914.9

COc1cncc(S)c1:

- COc1c[nH+]cc(S)c1: N; 938.6
- COc1cncc([SH2+])c1: S; 775.3
- C[OH+]c1cncc(S)c1: O; 755.1

CN(c1ncns1)S(=O)(=O)C1(C=O)CCC1:

- CN(c1[nH+]cns1)S(=O)(=O)C1(C=O)CCC1: N; 916.5
- CN(c1nc[nH+]s1)S(=O)(=O)C1(C=O)CCC1: N; 911.7

O=C(C=CCO)CCO:

- OCC=CC(=[OH+])CCO: O; 900.0

CC(C)c1ccc(S(C)(=O)=O)o1:

- CC(C)c1ccc(S(C)(=O)=[OH+])o1: O; 830.8

CP(CBr)n1cnnc1:

- CP(CBr)n1cn[nH+]c1: N; 942.3
- C[PH+](CBr)n1cnnc1: P; 833.3

NCc1cccc(OCc2ccccc2)c1:

- [NH3+]Cc1cccc(OCc2ccccc2)c1: N; 949.4
- NCc1cccc([OH+]Cc2ccccc2)c1: O; 835.9

CS(=O)(=O)c1cc(Br)n[nH]1:

- CS(=O)(=O)c1cc(Br)[nH+][nH]1: N; 846.4
- CS(=O)(=[OH+])c1cc(Br)n[nH]1: O; 776.1

CN(C)c1ccc(CO)nc1:

- CN(C)c1ccc(CO)[nH+]c1: N; 990.8
- C[NH+](C)c1ccc(CO)nc1: N; 921.8

CP(C)C1(O)CC(S)SC1NC(=O)c1nnc(Br)o1:

- C[PH+](C)C1(O)CC(S)SC1NC(=O)c1nnc(Br)o1: P; 960.8
- CP(C)C1(O)CC(S)SC1NC(=[OH+])c1nnc(Br)o1: O; 872.8
- CP(C)C1(O)CC(S)SC1NC(=O)c1[nH+]nc(Br)o1: N; 865.9
- CP(C)C1(O)CC(S)SC1NC(=O)c1n[nH+]c(Br)o1: N; 859.2
- CP(C)C1(O)CC(S)[SH+]C1NC(=O)c1nnc(Br)o1: S; 853.7
- CP(C)C1(O)CC([SH2+])SC1NC(=O)c1nnc(Br)o1: S; 823.5

CC(CC(F)F)OC(=O)CCCO:

- CC(CC(F)F)OC(=[OH+])CCCO: O; 916.7